Calculated positions (bohr), displacements from the relaxed shape (bohr), forces (hartree/bohr, ±0.00018) and work on the way back, half of force times distance (hartree), distorted molecules. Atoms in the order of the SMILES, hydrogens last

C#CC/C(=C/CC#N)C1CC1

atom x y z dx dy dz Fx Fy Fz work
C1 -6.474 3.060 -0.936 -0.044 0.022 0.051 0.1728 -0.1855 -0.0537 0.0072
C2 -4.802 1.272 -1.518 0.104 -0.159 0.001 -0.0873 0.1003 0.0234 0.0125
C3 -2.640 -0.921 -2.260 0.378 -0.429 -0.119 0.0050 0.1839 0.0300 0.0403
C4 -0.491 0.013 -0.624 -0.010 -0.083 0.342 0.1041 -0.0373 -0.3095 0.0519
C5 1.709 0.211 -2.463 0.176 -0.223 -0.013 -0.0906 0.0091 0.0760 0.0095
C6 4.270 1.119 -1.296 0.142 -0.052 0.254 -0.1492 0.0575 0.0224 0.0092
C7 5.764 -0.672 -1.938 -0.159 0.258 -0.195 0.2006 -0.2559 0.0270 0.0516
N8 7.130 -2.559 -1.692 -0.174 0.059 0.194 -0.0705 0.1011 -0.0290 -0.0063
C9 -0.464 0.266 1.781 -0.003 -0.024 -0.059 -0.0004 0.0498 0.2211 0.0071
C10 1.708 -0.734 3.594 0.200 0.277 0.168 -0.0347 -0.0869 -0.1116 0.0249
C11 -1.194 -2.004 3.324 -0.046 0.004 -0.052 0.0416 0.1210 0.1081 0.0035
H12 -7.693 4.409 -0.667 0.091 -0.038 -0.134 -0.0616 0.0670 0.0154 0.0051
H13 -3.703 -2.082 -1.480 -0.013 0.235 -0.035 -0.0815 -0.1404 0.0600 0.0170
H14 -2.829 -0.629 -4.188 0.007 0.008 -0.001 0.0198 -0.0102 -0.0367 0.0000
H15 1.141 -0.089 -4.551 -0.187 -0.290 -0.077 0.0272 0.0071 0.0387 0.0051
H16 4.058 1.883 0.595 -0.022 0.081 0.191 0.0056 -0.0094 -0.0002 0.0005
H17 4.765 2.392 -2.534 -0.086 -0.333 0.161 0.0223 0.0985 -0.0572 0.0220
H18 -1.187 2.164 2.463 0.006 0.108 -0.107 0.0013 -0.0234 -0.0053 0.0010
H19 2.176 0.128 5.337 0.025 0.193 0.223 0.0048 0.0044 0.0089 -0.0015
H20 3.023 -2.104 2.231 0.099 0.022 -0.236 -0.0228 0.0430 0.0530 0.0069
H21 -2.141 -1.589 5.233 0.184 0.151 0.214 0.0059 -0.0107 -0.0391 0.0044
H22 -1.723 -3.482 2.347 -0.265 0.269 -0.017 -0.0124 -0.0829 -0.0418 0.0092

Sum of the work: 0.2810 hartree. Energy above the relaxed shape: 0.2958 hartree

FC(F)N1C=CC=CC1

atom x y z dx dy dz Fx Fy Fz work
F1 5.487 0.202 0.333 0.025 0.073 0.071 0.0160 0.0095 -0.0188 0.0001
C2 3.547 -1.053 1.300 0.020 0.071 -0.074 0.0121 -0.0303 0.0040 0.0011
F3 3.936 -3.615 0.511 0.105 -0.021 -0.146 -0.0084 0.0263 0.0060 0.0012
N4 1.284 -0.028 0.553 0.073 0.102 -0.044 -0.0556 -0.0105 0.0274 0.0032
C5 -0.854 -0.312 2.325 -0.051 -0.091 0.043 0.0000 0.0237 0.0086 0.0009
C6 -3.197 0.722 1.675 -0.085 0.141 0.083 0.0687 -0.0458 0.0170 0.0054
C7 -3.422 1.580 -0.813 0.009 -0.076 0.103 -0.0490 0.0554 -0.0611 0.0055
C8 -1.696 1.318 -2.697 -0.071 -0.032 -0.034 0.0144 -0.0285 0.0803 0.0014
C9 0.598 -0.264 -2.114 -0.017 0.039 -0.014 0.0136 -0.0189 -0.0112 0.0004
H10 3.833 -1.014 3.300 0.100 0.010 -0.115 -0.0084 -0.0053 0.0139 0.0012
H11 -0.421 -0.873 4.366 -0.050 -0.022 0.191 -0.0024 0.0061 -0.0364 0.0035
H12 -4.717 0.667 2.973 -0.081 0.101 0.030 -0.0104 0.0012 0.0090 -0.0006
H13 -5.219 2.781 -1.253 -0.123 0.014 0.070 0.0344 -0.0239 0.0064 0.0021
H14 -1.697 2.029 -4.463 0.083 -0.144 0.061 -0.0148 0.0268 -0.0538 0.0042
H15 2.353 0.325 -3.146 0.081 0.024 0.007 -0.0207 -0.0057 0.0022 0.0009
H16 0.128 -2.308 -2.630 -0.087 -0.035 -0.012 0.0105 0.0202 0.0066 0.0008

Sum of the work: 0.0313 hartree. Energy above the relaxed shape: 0.0321 hartree